# Tautomers (computed, isolated molecules, 298.15 K, ±0.4 kcal/mol)

tautomer A,tautomer B,ΔH (A to B) (kcal/mol),ΔG (A to B) (kcal/mol),B at equilibrium (%)
CN(CCO)C(=O)C=[N+]([O-])O,CN(CCO)C(=O)C[N+](=O)[O-],-11.2,-11.2,>99
CN(CCO)C(O)=C[N+](=O)[O-],CN(CCO)C(=O)C[N+](=O)[O-],-17.2,-17.9,>99
CN(CCO)C(O)=C=[N+]([O-])O,CN(CCO)C(=O)C[N+](=O)[O-],-49.9,-49.8,>99
C#CC=C(O)NC=CO,C#CCC(=O)NCC=O,-25.0,-24.3,>99
C#CC=C(O)NCC=O,C#CCC(=O)NCC=O,-16.7,-17.2,>99
C#CCC(=O)NC=CO,C#CCC(=O)NCC=O,-6.5,-6.3,>99
C#CCC(O)=NC=CO,C#CCC(=O)NCC=O,-17.4,-18.1,>99
c1n[nH]c2c1NCC2,c1[nH]nc2c1NCC2,-2.5,-2.5,98
COC(O)=CCCC(C)(C)C,COC(=O)CCCC(C)(C)C,-26.9,-27.2,>99
Cc1cscc1C(=N)O,Cc1cscc1C(N)=O,-11.5,-12.2,>99
COCCOC1=NC(P(C)C)=CC(=O)C1,COCCOc1cc(O)cc(P(C)C)n1,-12.3,-11.3,>99
COCCOc1cc(=O)cc(P(C)C)[nH]1,COCCOc1cc(O)cc(P(C)C)n1,-6.8,-6.4,>99